Computed bonds broken and formed (gas phase, 298.15 K, bond dissociation enthalpies in kcal/mol, from a machine-learned potential, ±0.5 kcal/mol)

OC(O)(CCl)CC1CO1 + ClCl -> OC(O)(CCl)CC1(Cl)CO1 + Cl: ΔH -30.1 kcal/mol
  broken: C-H in OC(O)(CCl)CC1CO1 104.5, Cl-Cl in ClCl 57.8
  formed: C-Cl in OC(O)(CCl)CC1(Cl)CO1 89.4, H-Cl in Cl 103.0

C=CC(C)OS(C)(=O)=O + O -> CC(O)OS(C)(=O)=O + C=C: ΔH 4.4 kcal/mol
  broken: C-C in C=CC(C)OS(C)(=O)=O 99.0, O-H in O 118.6
  formed: C-O in CC(O)OS(C)(=O)=O 102.7, C-H in C=C 110.5

COC(=O)N1CCC(C=O)CC1=O + Br -> O=CC1CCN(Br)C(=O)C1 + COC=O: ΔH 31.4 kcal/mol
  broken: N-C in COC(=O)N1CCC(C=O)CC1=O 97.4, Br-H in Br 87.2
  formed: N-Br in O=CC1CCN(Br)C(=O)C1 53.8, C-H in COC=O 99.4

COc1ccc(CCCCl)cc1 + F -> FCCCl + COc1ccc(C)cc1: ΔH 14.1 kcal/mol
  broken: C-C in COc1ccc(CCCCl)cc1 77.9, F-H in F 136.3
  formed: C-F in FCCCl 111.2, C-H in COc1ccc(C)cc1 88.9